**Computed reaction enthalpies from bond strengths (gas phase, 298.15 K, bond dissociation enthalpies in kcal/mol, ±0.6 kcal/mol)**

CC(=O)OCN=CCc1ccccc1 + Br -> Brc1ccccc1 + CC=NCOC(C)=O; broken C-C in CC(=O)OCN=CCc1ccccc1 92.6, Br-H in Br 87.2; formed C-Br in Brc1ccccc1 82.1, C-H in CC=NCOC(C)=O 91.6; ΔH 179.8 - 173.7 = 6.1 kcal/mol